# Computed acidities of C=CN(C)CC=O (isolated molecules, 298.15 K, from a machine-learned potential, ±1.8 kJ/mol)

{"ion_formed": "C=CN(C)[CH-]C=O", "atom": "C", "deprotonation_enthalpy_kj_per_mol": 1483}